## Reaction enthalpies from bond strengths, calculated (gas phase, 298.15 K, bond dissociation enthalpies in kcal/mol, ±0.5 kcal/mol)

O=[N+]([O-])CN=CCBr + chlorine (ClCl) -> hydrogen chloride (Cl) + O=[N+]([O-])CN=CC(Cl)Br
Broken: H-C in O=[N+]([O-])CN=CCBr 88.7, Cl-Cl in chlorine (ClCl) 57.8
Formed: H-Cl in hydrogen chloride (Cl) 103.0, C-Cl in O=[N+]([O-])CN=CC(Cl)Br 67.9
ΔH = 146.5 - 170.9 = -24.4 kcal/mol

NC1CC([N+](=O)[O-])CCC1CO + chlorine (ClCl) -> hydrogen chloride (Cl) + NC1CC(Cl)([N+](=O)[O-])CCC1CO
Broken: H-C in NC1CC([N+](=O)[O-])CCC1CO 94.5, Cl-Cl in chlorine (ClCl) 57.8
Formed: H-Cl in hydrogen chloride (Cl) 103.0, C-Cl in NC1CC(Cl)([N+](=O)[O-])CCC1CO 74.5
ΔH = 152.3 - 177.5 = -25.2 kcal/mol